## Reaction thermochemistry, computed (isolated molecules, 298.15 K, machine-learned potential, ±0.04 eV)

reaction	ΔH (eV)	Gibbs energy of reaction (eV)
CN(C)c1cc(S(=O)(=O)NCCl)ccc1Cl + Cl → CN(C)c1cccc(S(=O)(=O)NCCl)c1 + ClCl	1.145	1.087
Cc1ccc(C2NC(=O)C2O)c([N+](=O)[O-])c1 + O → Cc1ccc(C2NC(=O)C2O)cc1 + O[N+](=O)[O-]	1.238	1.156